**Reaction thermochemistry, calculated (gas phase, 298.15 K, ±0.5 kcal/mol)**

| reaction | ΔH (kcal/mol) | Gibbs energy of reaction (kcal/mol) | log10 K |
| --- | --- | --- | --- |
| O=C=C(CCl)CBr + O = O=C=C(CO)CBr + Cl | 5.0 | 5.4 | -4.0 |
| O=C=C(CCl)CBr + ClCl = O=C=C(CCl)C(Cl)Br + Cl | -24.2 | -23.4 | 17.1 |
| O=C=C(CCl)CBr + N = NCC(=C=O)CCl + Br | 4.4 | 4.8 | -3.5 |
| O=C=C(CCl)CBr + C = CCCl + O=C=CCBr | 3.2 | 1.0 | -0.8 |